Computed geometry of C#Cc1ccc2c(C#N)c[nH]c2c1, C11H6N2 (gas phase, Å, at the energy minimum)

Rotational constants (GHz): 2.226, 0.483, 0.397

19
C#Cc1ccc2c(C#N)c[nH]c2c1 C11H6N2
C 3.831 -0.550 2.192
C 2.766 -0.456 1.630
C 1.504 -0.347 0.967
C 0.477 -1.273 1.267
C -0.756 -1.203 0.653
C -0.978 -0.189 -0.286
C -2.098 0.187 -1.103
C -3.364 -0.452 -1.150
N -4.390 -0.991 -1.172
C -1.717 1.283 -1.837
N -0.429 1.606 -1.522
C 0.051 0.725 -0.577
C 1.298 0.666 0.037
H 4.766 -0.632 2.686
H 0.679 -2.045 1.995
H -1.535 -1.915 0.888
H -2.278 1.849 -2.560
H 0.086 2.368 -1.921
H 2.085 1.371 -0.189